Deprotonation enthalpies, calculated (gas phase, 298.15 K, machine-learned potential, ±0.02 eV):

**CC(=O)COC(=O)C(O)C#N**

| ion formed | atom | deprotonation enthalpy (eV) |
| --- | --- | --- |
| CC(=O)COC(=O)[C-](O)C#N | C | 14.437 |
| CC(=O)[CH-]OC(=O)C(O)C#N | C | 14.806 |
| CC(=O)COC(=O)C([O-])C#N | O | 14.823 |

**CC(=O)COC(=O)C(O)C(=O)O**

| ion formed | atom | deprotonation enthalpy (eV) |
| --- | --- | --- |
| CC(=O)COC(=O)C(O)C(=O)[O-] | O | 13.919 |
| CC(=O)COC(=O)[C-](O)C(=O)O | C | 14.549 |

**CC(=O)COC(=O)C(O)C(C)=O**

| ion formed | atom | deprotonation enthalpy (eV) |
| --- | --- | --- |
| CC(=O)COC(=O)[C-](O)C(C)=O | C | 14.511 |
| [CH2-]C(=O)C(O)C(=O)OCC(C)=O | C | 15.056 |
| CC(=O)[CH-]OC(=O)C(O)C(C)=O | C | 15.201 |
| [CH2-]C(=O)COC(=O)C(O)C(C)=O | C | 15.212 |
| CC(=O)COC(=O)C([O-])C(C)=O | O | 15.393 |

**CC(=O)COC(=O)C(O)C1CC1**

| ion formed | atom | deprotonation enthalpy (eV) |
| --- | --- | --- |
| CC(=O)[CH-]OC(=O)C(O)C1CC1 | C | 15.251 |
| [CH2-]C(=O)COC(=O)C(O)C1CC1 | C | 15.466 |
| CC(=O)COC(=O)C([O-])C1CC1 | O | 15.551 |
| CC(=O)COC(=O)[C-](O)C1CC1 | C | 15.618 |

**CC(=O)COC(=O)C(O)Cl**

| ion formed | atom | deprotonation enthalpy (eV) |
| --- | --- | --- |
| CC(=O)[CH-]OC(=O)C(O)Cl | C | 15.228 |
| CC(=O)COC(=O)[C-](O)Cl | C | 15.508 |

**CC(=O)COC(=O)C(O)N(C)C**

| ion formed | atom | deprotonation enthalpy (eV) |
| --- | --- | --- |
| CC(=O)COC(=O)C([O-])N(C)C | O | 15.378 |
| CC(=O)[CH-]OC(=O)C(O)N(C)C | C | 15.387 |
| [CH2-]C(=O)COC(=O)C(O)N(C)C | C | 15.422 |
| CC(=O)COC(=O)[C-](O)N(C)C | C | 15.726 |

**CC(=O)COC(=O)C(O)OC(C)=O**

| ion formed | atom | deprotonation enthalpy (eV) |
| --- | --- | --- |
| CC(=O)[CH-]OC(=O)C(O)OC(C)=O | C | 14.963 |
| [CH2-]C(=O)OC(O)C(=O)OCC(C)=O | C | 15.168 |
| [CH2-]C(=O)COC(=O)C(O)OC(C)=O | C | 15.271 |
| CC(=O)COC(=O)[C-](O)OC(C)=O | C | 15.707 |

**CC(=O)COC(=O)C(O)S**

| ion formed | atom | deprotonation enthalpy (eV) |
| --- | --- | --- |
| CC(=O)COC(=O)C(O)[S-] | S | 14.366 |
| [CH2-]C(=O)COC(=O)C(O)S | C | 15.076 |
| CC(=O)[CH-]OC(=O)C(O)S | C | 15.252 |
| CC(=O)COC(=O)[C-](O)S | C | 15.471 |

**CC(=O)COC(=O)C(O)c1ccccc1**

| ion formed | atom | deprotonation enthalpy (eV) |
| --- | --- | --- |
| CC(=O)COC(=O)[C-](O)c1ccccc1 | C | 15.001 |
| CC(=O)[CH-]OC(=O)C(O)c1ccccc1 | C | 15.283 |
| [CH2-]C(=O)COC(=O)C(O)c1ccccc1 | C | 15.352 |
| CC(=O)COC(=O)C([O-])c1ccccc1 | O | 15.525 |

**CC(=O)NC(O)C(=O)OCC#N**

| ion formed | atom | deprotonation enthalpy (eV) |
| --- | --- | --- |
| CC(=O)[N-]C(O)C(=O)OCC#N | N | 14.795 |
| CC(=O)NC([O-])C(=O)OCC#N | O | 14.987 |
| CC(=O)N[C-](O)C(=O)OCC#N | C | 15.132 |
| CC(=O)NC(O)C(=O)O[CH-]C#N | C | 15.506 |
| [CH2-]C(=O)NC(O)C(=O)OCC#N | C | 15.600 |

**CC(=O)NC(O)C(=O)OCC(C)(C)C**

| ion formed | atom | deprotonation enthalpy (eV) |
| --- | --- | --- |
| CC(=O)[N-]C(O)C(=O)OCC(C)(C)C | N | 14.955 |
| CC(=O)NC([O-])C(=O)OCC(C)(C)C | O | 15.331 |
| [CH2-]C(=O)NC(O)C(=O)OCC(C)(C)C | C | 15.669 |
| CC(=O)N[C-](O)C(=O)OCC(C)(C)C | C | 15.779 |

**CC(=O)NC(O)C(=O)OCC(C)C**

| ion formed | atom | deprotonation enthalpy (eV) |
| --- | --- | --- |
| CC(=O)[N-]C(O)C(=O)OCC(C)C | N | 15.082 |
| CC(=O)NC([O-])C(=O)OCC(C)C | O | 15.363 |
| CC(=O)N[C-](O)C(=O)OCC(C)C | C | 15.636 |
| [CH2-]C(=O)NC(O)C(=O)OCC(C)C | C | 15.808 |